**Bond dissociation enthalpy by substituent, calculated (isolated molecules, 298.15 K, ±0.5 kcal/mol)**

substituent: molecule; product; bond dissociation enthalpy (kcal/mol)
acetamido: CC(=O)NCC(=O)N(C)CCl; [CH2]N(CCl)C(=O)CNC(C)=O + [H]; 95.2
formyl: CN(CCl)C(=O)CC=O; [CH2]N(CCl)C(=O)CC=O + [H]; 95.4
mercapto: CN(CCl)C(=O)CS; [CH2]N(CCl)C(=O)CS + [H]; 95.2
H: CC(=O)N(C)CCl; [CH2]N(CCl)C(C)=O + [H]; 94.9
tert-butyl: CN(CCl)C(=O)CC(C)(C)C; [CH2]N(CCl)C(=O)CC(C)(C)C + [H]; 94.7
acetoxy: CC(=O)OCC(=O)N(C)CCl; [CH2]N(CCl)C(=O)COC(C)=O + [H]; 94.6
nitro: CN(CCl)C(=O)C[N+](=O)[O-]; [CH2]N(CCl)C(=O)C[N+](=O)[O-] + [H]; 95.3
methoxycarbonyl: COC(=O)CC(=O)N(C)CCl; [CH2]N(CCl)C(=O)CC(=O)OC + [H]; 95.8
cyclopropyl: CN(CCl)C(=O)CC1CC1; [CH2]N(CCl)C(=O)CC1CC1 + [H]; 95.0
methylsulfinyl: CN(CCl)C(=O)CS(C)=O; [CH2]N(CCl)C(=O)CS(C)=O + [H]; 95.1
acetyl: CC(=O)CC(=O)N(C)CCl; [CH2]N(CCl)C(=O)CC(C)=O + [H]; 95.4
fluoro: CN(CCl)C(=O)CF; [CH2]N(CCl)C(=O)CF + [H]; 97.1

carbamoyl: NC(=O)c1cc2ccc(Br)cc2o1; NC(=O)c1cc2[c]cc(Br)cc2o1 + [H]; 114.0
aminomethyl: NCc1cc2ccc(Br)cc2o1; NCc1cc2[c]cc(Br)cc2o1 + [H]; 113.5
fluoro: Fc1cc2ccc(Br)cc2o1; Fc1cc2[c]cc(Br)cc2o1 + [H]; 113.9
methyl: Cc1cc2ccc(Br)cc2o1; Cc1cc2[c]cc(Br)cc2o1 + [H]; 113.5
tert-butyl: CC(C)(C)c1cc2ccc(Br)cc2o1; CC(C)(C)c1cc2[c]cc(Br)cc2o1 + [H]; 113.4
trifluoromethyl: FC(F)(F)c1cc2ccc(Br)cc2o1; FC(F)(F)c1cc2[c]cc(Br)cc2o1 + [H]; 114.0
cyclopropyl: Brc1ccc2cc(C3CC3)oc2c1; Brc1c[c]c2cc(C3CC3)oc2c1 + [H]; 113.5
acetoxy: CC(=O)Oc1cc2ccc(Br)cc2o1; CC(=O)Oc1cc2[c]cc(Br)cc2o1 + [H]; 113.8
formyl: O=Cc1cc2ccc(Br)cc2o1; O=Cc1cc2[c]cc(Br)cc2o1 + [H]; 114.0
cyano: N#Cc1cc2ccc(Br)cc2o1; N#Cc1cc2[c]cc(Br)cc2o1 + [H]; 114.1
vinyl: C=Cc1cc2ccc(Br)cc2o1; C=Cc1cc2[c]cc(Br)cc2o1 + [H]; 113.6
dimethylamino: CN(C)c1cc2ccc(Br)cc2o1; CN(C)c1cc2[c]cc(Br)cc2o1 + [H]; 113.4

aminomethyl: NCCC(=O)C(O)O; NCC[C]=O + O[CH]O; 84.0
trifluoromethoxy: O=C(COC(F)(F)F)C(O)O; O=[C]COC(F)(F)F + O[CH]O; 83.5
acetoxy: CC(=O)OCC(=O)C(O)O; CC(=O)OC[C]=O + O[CH]O; 83.4
H: CC(=O)C(O)O; C[C]=O + O[CH]O; 83.2
chloro: O=C(CCl)C(O)O; O=[C]CCl + O[CH]O; 82.3
propynyl: CC#CCC(=O)C(O)O; CC#CC[C]=O + O[CH]O; 83.7
4-pyridyl: O=C(Cc1ccncc1)C(O)O; O=[C]Cc1ccncc1 + O[CH]O; 83.8